# Reaction enthalpies from bond strengths, calculated (isolated molecules, 298.15 K, bond dissociation enthalpies in kcal/mol, machine-learned potential, ±0.5 kcal/mol)

FC(F)N1CC1 + C (methane) → CC1CN1C(F)F + [H][H] (hydrogen); broken C-H in FC(F)N1CC1 106.3, C-H in C (methane) 104.7; formed C-C in CC1CN1C(F)F 98.3, H-H in [H][H] (hydrogen) 104.1; ΔH 211.0 - 202.4 = 8.6 kcal/mol

[C-]#[N+]CC(N)=O + CCl (chloromethane) → C (methane) + [C-]#[N+]C(Cl)C(N)=O; broken H-C in [C-]#[N+]CC(N)=O 90.9, C-Cl in CCl (chloromethane) 83.6; formed H-C in C (methane) 104.7, C-Cl in [C-]#[N+]C(Cl)C(N)=O 67.0; ΔH 174.5 - 171.7 = 2.8 kcal/mol

C#CCC(C)(C)C=O + C (methane) → C#CC (propyne) + CC(C)(C)C=O; broken C-C in C#CCC(C)(C)C=O 125.5, C-H in C (methane) 104.7; formed C-C in C#CC (propyne) 126.2, C-H in CC(C)(C)C=O 101.6; ΔH 230.2 - 227.8 = 2.4 kcal/mol

CC(=S)OCS(C)=O + C (methane) → CCS(C)=O + CC(O)=S; broken C-O in CC(=S)OCS(C)=O 60.0, C-H in C (methane) 104.7; formed C-C in CCS(C)=O 90.3, O-H in CC(O)=S 84.6; ΔH 164.7 - 174.9 = -10.2 kcal/mol

C#Cc1ccc(C=O)s1 + BrBr (bromine) → O=Cc1ccc(Br)s1 + C#CBr (bromoacetylene); broken C-C in C#Cc1ccc(C=O)s1 143.5, Br-Br in BrBr (bromine) 46.0; formed C-Br in O=Cc1ccc(Br)s1 83.2, C-Br in C#CBr (bromoacetylene) 95.3; ΔH 189.5 - 178.5 = 11.0 kcal/mol

C=Cc1coc(SC)n1 + ClCl (chlorine) → C=CCl (vinyl chloride) + CSc1nc(Cl)co1; broken C-C in C=Cc1coc(SC)n1 124.6, Cl-Cl in ClCl (chlorine) 57.8; formed C-Cl in C=CCl (vinyl chloride) 94.6, C-Cl in CSc1nc(Cl)co1 100.2; ΔH 182.4 - 194.8 = -12.4 kcal/mol

CC(=CN)C1CC1 + Br (hydrogen bromide) → CC(=CBr)C1CC1 + N (ammonia); broken C-N in CC(=CN)C1CC1 101.7, Br-H in Br (hydrogen bromide) 87.2; formed C-Br in CC(=CBr)C1CC1 81.6, N-H in N (ammonia) 107.2; ΔH 188.9 - 188.8 = 0.1 kcal/mol